Calculated conformers (isolated molecules, atoms numbered as in the SMILES, hydrogens last, ±0.4 kJ/mol)

**CSc1ccc(CO)o1**

conformer: shape, energy above the lowest (kJ/mol)
1: C1-S2-C3-C4 110°; C5-C6-C7-O8 -111°; C6-C7-O8-H17 -62°, 0.0
2: C1-S2-C3-C4 -2°; C5-C6-C7-O8 108°; C6-C7-O8-H17 58°, 3.7
3: C1-S2-C3-C4 -42°; C5-C6-C7-O8 115°; C6-C7-O8-H17 57°, 6.9
4: C1-S2-C3-C4 -179°; C5-C6-C7-O8 -110°; C6-C7-O8-H17 -56°, 8.6
5: C1-S2-C3-C4 3°; C5-C6-C7-O8 1°; C6-C7-O8-H17 -180°, 11.7

**NC[C@H](CO)CC(F)F**

1: H10-N1-C2-C3 -169°; N1-C2-C3-C4 63°; C2-C3-C4-O5 -70°; C3-C4-O5-H17 48°; C2-C3-C6-C7 -56°; hydrogen bond O5-H···N1 2.02 Å, 0.0
2: H10-N1-C2-C3 171°; N1-C2-C3-C4 -62°; C2-C3-C4-O5 72°; C3-C4-O5-H17 -51°; C2-C3-C6-C7 61°; hydrogen bond O5-H···N1 2.01 Å, 5.7
3: H10-N1-C2-C3 -74°; N1-C2-C3-C4 68°; C2-C3-C4-O5 56°; C3-C4-O5-H17 174°; C2-C3-C6-C7 -50°, 8.3
4: H10-N1-C2-C3 170°; N1-C2-C3-C4 -66°; C2-C3-C4-O5 171°; C3-C4-O5-H17 -71°; C2-C3-C6-C7 -171°, 8.7
5: H10-N1-C2-C3 70°; N1-C2-C3-C4 51°; C2-C3-C4-O5 40°; C3-C4-O5-H17 -73°; C2-C3-C6-C7 -59°, 9.4

**N/C=C/CCN**

1: H7-N1-C2-C3 18°; C2-C3-C4-C5 -109°; C3-C4-C5-N6 65°; C4-C5-N6-H15 -58°, 0.0
2: H7-N1-C2-C3 -19°; C2-C3-C4-C5 -116°; C3-C4-C5-N6 65°; C4-C5-N6-H15 -175°, 0.7
3: H7-N1-C2-C3 -19°; C2-C3-C4-C5 -115°; C3-C4-C5-N6 63°; C4-C5-N6-H15 65°, 1.3
4: H7-N1-C2-C3 -146°; C2-C3-C4-C5 114°; C3-C4-C5-N6 178°; C4-C5-N6-H15 59°, 4.1
5: H7-N1-C2-C3 -145°; C2-C3-C4-C5 108°; C3-C4-C5-N6 61°; C4-C5-N6-H15 -69°, 4.1

**NS(=O)(=O)[C@](O)([C@H]1CC[C@H](NO)O1)n1cnnn1**

1: H19-N1-S2-O3 129°; N1-S2-C5-O6 -46°; S2-C5-O6-H21 83°; S2-C5-C7-C8 -178°; C9-C10-N11-O12 170°; hydrogen bond O6-H···N18 2.13 Å, 0.0
2: H19-N1-S2-O3 -14°; N1-S2-C5-O6 -49°; S2-C5-O6-H21 -94°; S2-C5-C7-C8 -36°; C9-C10-N11-O12 -179°; hydrogen bond O6-H···O13 1.89 Å, 1.4
3: H19-N1-S2-O3 4°; N1-S2-C5-O6 -55°; S2-C5-O6-H21 82°; S2-C5-C7-C8 81°; C9-C10-N11-O12 -62°; hydrogen bond O6-H···N18 2.11 Å, 2.7
4: H19-N1-S2-O3 -13°; N1-S2-C5-O6 -49°; S2-C5-O6-H21 -93°; S2-C5-C7-C8 -38°; C9-C10-N11-O12 -61°; hydrogen bond O6-H···O13 1.90 Å, 2.9
5: H19-N1-S2-O3 -20°; N1-S2-C5-O6 173°; S2-C5-O6-H21 -154°; S2-C5-C7-C8 52°; C9-C10-N11-O12 -62°; hydrogen bond O6-H···O13 2.00 Å, 4.6